# Acidities, computed (gas phase, 298.15 K, machine-learned potential, ±0.5 kcal/mol)

## C=CC(=O)OCS(C)=O

ion formed: atom; deprotonation enthalpy (kcal/mol)
- C=CC(=O)O[CH-]S(C)=O: C; 365.6
- C=CC(=O)OCS([CH2-])=O: C; 367.9

## CC(=O)NN1CCCO1

- CC(=O)[N-]N1CCCO1: N; 353.4
- [CH2-]C(=O)NN1CCCO1: C; 373.3

## OC(O)([SiH3])CS

- OC(O)([SiH3])C[S-]: S; 334.5
- [O-]C(O)([SiH3])CS: O; 349.7

## O=C(O)CS

- O=C(O)C[S-]: S; 331.8
- O=C([O-])CS: O; 334.7
- O=C(O)[CH-]S: C; 356.7

## CN(CS)C(=O)CBr

- CN(C[S-])C(=O)CBr: S; 337.2
- CN(CS)C(=O)[CH-]Br: C; 358.3